## Conformers (calculated, isolated molecules, atoms numbered as in the SMILES, hydrogens last, ±0.4 kJ/mol)

### Brc1cccc(Cc2ccccc2)c1

conformer	shape	relative energy (kJ/mol)
1	C5-C6-C7-C8 -62°; C6-C7-C8-C9 -48°	0.0
2	C5-C6-C7-C8 -119°; C6-C7-C8-C9 -134°	0.2
3	C5-C6-C7-C8 -100°; C6-C7-C8-C9 16°	1.2

### C#CCc1cccc(-c2ccc(C#N)cc2)c1

conformer	shape	relative energy (kJ/mol)
1	C2-C3-C4-C5 9°; C7-C8-C9-C10 39°	0.0
2	C2-C3-C4-C5 115°; C7-C8-C9-C10 39°	0.9
3	C2-C3-C4-C5 -99°; C7-C8-C9-C10 -39°	1.5
4	C2-C3-C4-C5 100°; C7-C8-C9-C10 -39°	2.0
5	C2-C3-C4-C5 -77°; C7-C8-C9-C10 39°	2.0

### C#CCc1cccc(-c2ccc(N)cc2)c1

conformer	shape	relative energy (kJ/mol)
1	C2-C3-C4-C5 16°; C7-C8-C9-C10 39°; C11-C12-N13-H25 -157°	0.0
2	C2-C3-C4-C5 96°; C7-C8-C9-C10 37°; C11-C12-N13-H25 -27°	1.5
3	C2-C3-C4-C5 106°; C7-C8-C9-C10 -38°; C11-C12-N13-H25 -156°	1.8
4	C2-C3-C4-C5 -76°; C7-C8-C9-C10 37°; C11-C12-N13-H25 -27°	1.9
5	C2-C3-C4-C5 -84°; C7-C8-C9-C10 38°; C11-C12-N13-H25 156°	1.9

### C#CCc1cccc(-c2ccncc2)c1

conformer	shape	relative energy (kJ/mol)
1	C2-C3-C4-C5 -98°; C7-C8-C9-C10 142°	0.0
2	C2-C3-C4-C5 -87°; C7-C8-C9-C10 -143°	0.4

### C#CCc1cccc(CC=C)c1

conformer	shape	relative energy (kJ/mol)
1	C2-C3-C4-C5 -161°; C7-C8-C9-C10 87°; C8-C9-C10-C11 1°	0.0
2	C2-C3-C4-C5 -9°; C7-C8-C9-C10 -50°; C8-C9-C10-C11 120°	0.5
3	C2-C3-C4-C5 -74°; C7-C8-C9-C10 87°; C8-C9-C10-C11 0°	1.7
4	C2-C3-C4-C5 64°; C7-C8-C9-C10 -131°; C8-C9-C10-C11 -121°	1.8
5	C2-C3-C4-C5 -91°; C7-C8-C9-C10 -89°; C8-C9-C10-C11 0°	1.8

### C#CCc1cccc(CO)c1

conformer	shape	relative energy (kJ/mol)
1	C2-C3-C4-C5 88°; C7-C8-C9-O10 -65°; C8-C9-O10-H20 -52°	0.0
2	C2-C3-C4-C5 -83°; C7-C8-C9-O10 165°; C8-C9-O10-H20 175°	3.7
3	C2-C3-C4-C5 -95°; C7-C8-C9-O10 -29°; C8-C9-O10-H20 171°	3.8